A distorted molecule: calculated positions (Å) and forces (kcal/mol/Å, ±0.2); atoms in the order of the SMILES, hydrogens last

COC(=O)/C=C/C=N\[Si](C)(C)C

Energy above the relaxed shape: 34.8 kcal/mol

C1: at (-4.288, 2.892, 1.533); force (40.6, 54.5, 5.6)
O2: at (-3.042, 2.383, 2.017); force (3.4, -27.8, -11.5)
C3: at (-2.388, 1.642, 1.116); force (-6.4, -22.1, -108.5)
O4: at (-2.787, 1.454, -0.091); force (25.7, 17.5, 103.3)
C5: at (-1.071, 1.072, 1.601); force (-143.8, 119.5, 148.2)
C6: at (-0.287, 0.374, 0.950); force (98.4, -73.4, -94.8)
C7: at (0.953, -0.131, 1.487); force (64.9, -53.6, 1.8)
N8: at (1.843, -0.893, 0.870); force (-42.1, 47.3, 31.3)
Si9: at (1.879, -1.341, -0.814); force (-12.2, 16.1, -33.0)
C10: at (0.357, -2.430, -1.216); force (53.0, 21.1, 9.3)
C11: at (1.959, 0.209, -2.015); force (-60.8, -38.4, 28.0)
C12: at (3.469, -2.262, -1.072); force (-34.4, -59.3, -29.3)
H13: at (-4.714, 3.410, 2.344); force (-8.9, 12.0, 24.9)
H14: at (-4.979, 2.242, 1.158); force (-28.2, -55.5, -20.0)
H15: at (-4.071, 3.616, 0.765); force (1.3, 4.9, -8.6)
H16: at (-0.974, 1.316, 2.709); force (9.4, -10.9, -33.4)
H17: at (-0.491, 0.222, -0.088); force (-2.0, -7.0, -12.7)
H18: at (1.165, 0.070, 2.574); force (-9.0, -0.2, -21.8)
H19: at (-0.533, -1.867, -1.215); force (-26.9, 8.1, 7.1)
H20: at (0.515, -2.834, -2.176); force (1.8, -10.4, -31.4)
H21: at (0.415, -3.252, -0.543); force (-12.7, -14.1, 18.0)
H22: at (2.693, 0.863, -1.663); force (37.1, 20.7, -0.2)
H23: at (2.041, -0.182, -3.028); force (7.8, 9.4, 0.6)
H24: at (1.008, 0.785, -1.910); force (11.2, -11.1, -7.4)
H25: at (4.303, -1.672, -0.861); force (31.6, 19.4, 13.3)
H26: at (3.430, -3.185, -0.425); force (8.5, 20.8, -12.4)
H27: at (3.587, -2.633, -2.153); force (-7.0, 12.7, 33.5)